Computed reaction enthalpies from bond strengths (gas phase, 298.15 K, bond dissociation enthalpies in kJ/mol, ±2 kJ/mol):

CC(C)CC(N)CN + methane (C) -> ethylamine (CCN) + CC(C)CCN; broken C-C in CC(C)CC(N)CN 317.3, C-H in methane (C) 438.0; formed C-C in ethylamine (CCN) 345.1, C-H in CC(C)CCN 382.4; ΔH 755.3 - 727.5 = 27.8 kJ/mol